## Computed heats of reaction (gas phase, 298.15 K, machine-learned potential, ±3 kJ/mol)

{"reaction": "NC(=O)C1COC(=O)C1Br + N (ammonia) → NC(=O)C1COC(=O)C1N + Br (hydrogen bromide)", "type": "exchange of bromine for amino", "reaction_enthalpy_kj_per_mol": -11.9, "gibbs_energy_of_reaction_kj_per_mol": -8.3}